## Calculated reaction enthalpies from bond strengths (isolated molecules, 298.15 K, bond dissociation enthalpies in kcal/mol, from a machine-learned potential, ±0.6 kcal/mol)

CC(=O)N1CC2CCOC21 + CCl → C + CC(=O)N1CC2CCOC21Cl; broken H-C in CC(=O)N1CC2CCOC21 101.5, C-Cl in CCl 83.6; formed H-C in C 104.7, C-Cl in CC(=O)N1CC2CCOC21Cl 87.8; ΔH 185.1 - 192.5 = -7.4 kcal/mol

CC(=O)N1CCCNC1(CO)C(F)F + ClCl → CC(=O)N1CC(Cl)CNC1(CO)C(F)F + Cl; broken C-H in CC(=O)N1CCCNC1(CO)C(F)F 98.8, Cl-Cl in ClCl 57.8; formed C-Cl in CC(=O)N1CC(Cl)CNC1(CO)C(F)F 85.9, H-Cl in Cl 103.0; ΔH 156.6 - 188.9 = -32.3 kcal/mol